## Electron affinities of radicals (calculated, gas phase, 298.15 K, from a machine-learned potential, ±2 kJ/mol)

| radical | anion | electron affinity (kJ/mol) |
| --- | --- | --- |
| CS(=O)(=O)[CH]SCCCO | CS(=O)(=O)[CH-]SCCCO | 236 |
| CS(=O)(=O)CS[CH]C(N)=O | CS(=O)(=O)CS[CH-]C(N)=O | 243 |
| CS(=O)(=O)CS[CH]C#N | CS(=O)(=O)CS[CH-]C#N | 251 |
| CS(=O)(=O)CS[CH]C(=O)O | CS(=O)(=O)CS[CH-]C(=O)O | 253 |
| [CH2]S(=O)(=O)CSCCCO | [CH2-]S(=O)(=O)CSCCCO | 261 |
| CS(=O)(=O)[CH]SCC(N)=O | CS(=O)(=O)[CH-]SCC(N)=O | 265 |
| [CH2]S(=O)(=O)CSCC#N | [CH2-]S(=O)(=O)CSCC#N | 268 |
| CS(=O)(=O)CSCCC[O] | CS(=O)(=O)CSCCC[O-] | 271 |
| CS(=O)(=O)[CH]SCC#N | CS(=O)(=O)[CH-]SCC#N | 273 |
| [CH2]S(=O)(=O)CSCC(N)=O | [CH2-]S(=O)(=O)CSCC(N)=O | 275 |
| CS(=O)(=O)[CH]SCC(=O)O | CS(=O)(=O)[CH-]SCC(=O)O | 278 |
| [CH2]S(=O)(=O)CSCC(=O)O | [CH2-]S(=O)(=O)CSCC(=O)O | 293 |
| CS(=O)(=O)CSCC([NH])=O | CS(=O)(=O)CSCC([NH-])=O | 351 |
| CS(=O)(=O)CSCC([O])=O | CS(=O)(=O)CSCC(=O)[O-] | 393 |